# Geometry, calculated (gas phase, Å, at the energy minimum)

30
C13H15NO
H 1.762 -1.120 -0.876
H 1.008 -3.011 0.057
O 0.592 -1.690 1.504
H -0.409 -3.439 1.024
H 0.184 2.496 3.904
C -0.387 -1.179 2.300
H -2.289 -3.441 -0.243
C 0.919 2.152 3.188
C 1.453 0.741 -1.857
N 0.962 2.832 -2.986
H 1.556 0.630 1.888
H -1.558 2.124 -2.535
C -0.284 0.035 2.855
C -0.829 1.404 -2.187
C -0.799 -1.968 -0.478
H 1.885 3.137 -2.723
C -1.971 -2.549 -0.765
C -0.339 -0.718 -1.113
C 0.533 1.675 -2.334
C 0.113 -2.613 0.532
C 0.809 0.953 2.602
H -2.625 -2.164 -1.534
H 2.513 0.936 -1.958
C -1.251 0.231 -1.583
H -2.311 0.062 -1.449
H 0.304 3.592 -2.957
H 1.744 2.812 2.964
H -1.072 0.339 3.531
C 1.021 -0.428 -1.249
H -1.237 -1.829 2.478
SMILES: C=C/C=C\OCC(=C)c1ccc(N)cc1

28
C13H14O
H -3.260 2.447 -4.955
H 1.572 -2.491 2.517
C 3.056 -0.971 2.771
H -2.455 0.773 -1.657
C 1.331 0.675 1.354
C -1.027 -0.504 0.015
C -1.976 1.331 -3.704
C -0.377 -1.150 1.200
H 2.834 2.185 1.571
C 0.942 -0.638 1.633
C -0.543 0.051 -2.215
O -0.137 -0.574 -1.090
H 3.732 -1.623 3.306
C -1.026 -2.121 1.854
H 0.209 -0.029 -2.989
C 1.832 -1.458 2.334
C 2.555 1.164 1.793
H -1.963 -1.012 -0.227
C 3.421 0.345 2.507
H 0.677 1.326 0.790
C -1.698 0.702 -2.427
H -1.207 1.248 -4.464
H -1.979 -2.486 1.497
H -3.892 2.099 -3.253
H 4.376 0.723 2.843
H -0.635 -2.556 2.762
C -3.104 1.995 -3.987
H -1.257 0.547 0.222
SMILES: C=C/C=C/OCC(=C)c1ccccc1

24
C9H11F3O
C 1.532 -1.815 2.421
C 0.850 -1.866 0.036
H -0.898 -0.435 -3.057
H -0.190 0.934 0.715
H 0.633 2.157 -0.215
H 1.249 -0.858 -2.296
C -1.491 2.321 -0.250
C -1.060 0.275 -2.258
C 0.813 -2.403 1.257
F 2.861 -1.799 2.264
O 1.593 -0.784 -0.251
H 0.244 -3.300 1.435
F 1.276 -2.522 3.531
H 2.033 0.593 -1.638
H -2.025 0.759 -2.206
C -2.455 2.246 0.666
H -2.380 1.562 1.501
C -0.243 1.498 -0.218
H -3.338 2.866 0.606
H 0.287 -2.300 -0.783
H -1.596 3.013 -1.078
C -0.097 0.542 -1.375
F 1.162 -0.549 2.671
C 1.238 -0.133 -1.479
SMILES: C=CCC(=C)CO/C=C\C(F)(F)F

29
C10H17NO
C -3.133 -0.722 -1.120
H 4.171 -0.845 2.446
H 3.079 -2.331 0.139
H -3.380 -0.705 -2.176
H 2.882 0.318 2.776
C -0.647 1.043 -0.661
H 3.547 -1.112 -1.061
H -1.478 3.274 -1.907
C 3.144 -0.575 2.211
C -2.287 2.642 -1.567
C -2.048 1.507 -0.909
O -0.494 0.829 0.732
H -4.106 1.098 -0.564
H -2.797 -2.803 -1.097
H 1.727 0.253 -0.723
C 1.778 0.101 0.345
C 0.716 0.336 1.131
H -0.462 0.100 -1.190
H 0.732 0.189 2.199
H 0.074 1.788 -1.009
C 3.606 -1.379 -0.008
C -3.146 0.603 -0.412
H 2.485 -1.396 2.532
H -2.543 -1.918 0.508
H -3.297 2.965 -1.781
H 4.654 -1.515 0.256
N 3.045 -0.307 0.795
C -2.808 -1.877 -0.541
H -3.014 0.437 0.658
SMILES: C=CCC(=C)CO/C=C/N(C)C

29
C10H17NO
H 1.137 -2.023 -2.779
C -1.177 -1.312 0.435
H 1.092 -4.437 -0.150
H -0.118 -0.972 -2.104
H 1.516 -0.954 -1.415
H -0.114 -2.952 1.054
H 1.772 -3.989 -1.715
C 0.794 3.071 0.407
N 0.350 -2.666 -0.970
C 0.739 -1.589 -1.863
C -1.261 1.626 0.675
H 0.327 4.047 0.475
H -2.353 1.774 2.467
C 2.052 2.921 0.816
C -1.473 2.074 1.913
H -0.779 2.743 2.401
H -2.697 1.211 -0.858
C 1.438 -3.601 -0.754
H 2.621 3.752 1.206
H 2.544 1.957 0.770
H 0.558 1.061 -0.264
O -1.635 -0.453 -0.528
H -1.607 -1.199 1.421
C -0.045 1.965 -0.148
H -3.045 0.437 0.700
C -0.300 -2.301 0.211
C -2.249 0.716 0.004
H -0.383 2.230 -1.156
H 2.297 -3.136 -0.252
SMILES: C=CCC(=C)CO/C=C\N(C)C

35
C15H18O2
C 2.486 0.428 -1.071
O -2.081 -0.331 0.411
H -0.469 -1.364 1.007
H -3.927 0.511 1.956
C 4.252 -1.168 -0.715
H 7.119 -2.663 -0.490
C 1.521 -0.490 -0.638
H -2.295 3.740 2.683
O 5.592 -1.398 -0.783
H 1.240 -2.514 0.017
H -0.199 0.692 -1.267
C -4.988 0.759 -1.068
H -2.029 1.576 -0.355
H -2.488 0.308 -1.514
C -4.038 0.872 -0.139
C 0.109 -0.090 -0.586
C -3.716 2.600 1.625
C -2.598 0.649 -0.482
H 3.605 -3.102 -0.011
C 6.040 -2.677 -0.384
H -2.276 1.918 3.000
H 4.571 0.815 -1.441
C -4.327 1.271 1.284
H 5.623 -3.459 -1.021
C 3.829 0.101 -1.110
H -4.123 3.463 1.108
H 2.174 1.420 -1.371
H -4.751 0.465 -2.082
C -0.764 -0.618 0.282
H 5.780 -2.881 0.656
C -2.709 2.763 2.481
H -5.409 1.311 1.425
C 3.311 -2.105 -0.298
C 1.960 -1.761 -0.273
H -6.025 0.957 -0.835
SMILES: C=CCC(=C)CO/C=C/c1ccc(OC)cc1